Geometry and vibrations, computed (gas phase, Å, at the energy minimum)

Fc1nn[nH]c1O[C@@H]1CC[C@@H]2CC[C@@H](Br)C[C@H]2[C@H]2SCNC[C@H]2C1, C16H24BrFN4OS

Vibrational wavenumbers, cm⁻¹: 17, 29, 40, 54, 68, 84, 102, 113, 133, 154, 171, 187, 211, 222, 228, 253, 277, 286, 306, 314, 345, 351, 370, 376, 396, 434, 446, 457, 482, 495, 518, 540, 558, 568, 586, 638, 673, 692, 706, 715, 724, 739, 755, 769, 793, 820, 839, 880, 886, 913, 922, 939, 960, 961, 974, 988, 1007, 1009, 1031, 1055, 1060, 1067, 1074, 1088, 1115, 1126, 1136, 1140, 1143, 1166, 1170, 1185, 1192, 1208, 1228, 1243, 1247, 1261, 1270, 1274, 1292, 1296, 1302, 1310, 1320, 1321, 1328, 1340, 1347, 1353, 1356, 1370, 1373, 1378, 1379, 1384, 1391, 1397, 1404, 1415, 1419, 1421, 1432, 1483, 1488, 1491, 1493, 1494, 1499, 1504, 1507, 1511, 1548, 1694, 2977, 2984, 2997, 3009, 3027, 3029, 3035, 3041, 3046, 3053, 3055, 3058, 3069, 3076, 3077, 3078, 3091, 3095, 3103, 3105, 3112, 3119, 3538, 3666
Zero-point energy: 253.6 kcal/mol
Entropy at 298.15 K (vibrations below 60 cm^-1 counted as 60): 646.6 J/(mol K)
Rotational constants (GHz): 0.347, 0.082, 0.072

48
Fc1nn[nH]c1O[C@@H]1CC[C@@H]2CC[C@@H](Br)C[C@H]2[C@H]2SCNC[C@H]2C1 C16H24BrFN4OS
H 0.49 1.25 2.47
H 2.00 -1.29 -4.04
H 0.84 -2.70 -2.26
H -1.35 -1.16 3.18
H 1.83 2.01 -1.44
Br -0.05 -3.22 -5.05
H 2.07 2.13 0.79
N -1.46 4.56 2.38
S 1.54 -2.09 0.52
C 0.97 -3.19 1.90
O -0.18 2.88 1.40
F -1.23 1.63 4.13
C 1.38 1.33 0.53
H 1.99 -0.45 -1.57
H 0.12 1.93 -1.14
C -0.07 -2.11 -2.44
C -0.09 -1.66 -3.88
C 1.07 -0.74 -4.19
C -1.04 0.67 1.06
H -1.06 -3.31 1.98
C 1.06 1.39 -0.97
N -2.19 4.83 3.48
C 0.18 1.47 1.45
N -2.16 3.76 4.22
H 1.83 1.13 -3.45
H -1.04 -1.17 -4.12
C -0.95 3.31 2.40
H -1.05 -0.41 -1.56
H -0.92 -2.76 -2.25
C -1.42 2.83 3.60
H 0.35 -0.91 2.83
C 1.04 0.07 -1.75
H -1.97 -1.20 0.89
H -1.85 0.93 1.75
N -0.31 -2.83 2.46
H 1.88 0.39 0.77
H -1.37 1.00 0.07
C 1.00 0.45 -3.24
H 1.04 -0.41 -5.22
H -0.63 -2.53 -0.17
H -1.34 5.26 1.66
C -0.56 -1.39 2.47
H 0.92 -4.22 1.54
H 1.75 -3.11 2.65
H 0.08 1.01 -3.43
C -0.12 -1.57 -0.03
C -0.94 -0.86 1.08
C -0.09 -0.93 -1.44

Fc1nnc(CC[C@@H]2C[C@@H]3CCOC[C@H]3S2)o1, C11H15FN2O2S

Vibrational wavenumbers, cm⁻¹: 36, 48, 61, 99, 112, 165, 185, 217, 235, 289, 323, 332, 339, 353, 394, 425, 436, 490, 500, 505, 562, 609, 631, 643, 686, 719, 754, 789, 856, 873, 881, 920, 940, 942, 963, 980, 992, 1005, 1013, 1050, 1081, 1086, 1103, 1126, 1133, 1140, 1169, 1190, 1203, 1212, 1237, 1245, 1275, 1287, 1290, 1305, 1321, 1328, 1351, 1370, 1382, 1385, 1392, 1401, 1410, 1416, 1452, 1484, 1484, 1490, 1494, 1502, 1510, 1626, 1693, 2979, 2989, 2993, 3034, 3036, 3044, 3056, 3057, 3067, 3081, 3088, 3098, 3114, 3116, 3129
Zero-point energy: 164.1 kcal/mol
Entropy at 298.15 K (vibrations below 60 cm^-1 counted as 60): 504.2 J/(mol K)
Rotational constants (GHz): 0.695, 0.318, 0.265

32
Fc1nnc(CC[C@@H]2C[C@@H]3CCOC[C@H]3S2)o1 C11H15FN2O2S
C -3.14 1.59 1.41
H 2.56 0.42 2.01
O -2.96 2.01 0.16
S 0.31 1.61 0.39
C 2.52 -2.16 1.49
H 1.16 0.34 3.10
H 1.20 1.55 -1.82
H 3.50 -1.71 1.30
C -2.22 0.87 -1.89
C 0.72 -0.05 1.00
F -3.47 2.49 2.28
C 1.62 -0.10 2.22
H 0.76 -2.71 0.37
C 1.70 -2.17 0.20
H -3.01 1.36 -2.46
O 1.87 -1.46 2.54
H -0.21 -0.58 1.23
N -2.98 0.34 1.61
H 0.96 -0.77 -2.31
C -0.90 1.59 -2.15
C -2.61 0.84 -0.46
H 2.37 -0.22 -0.33
H -1.02 2.66 -1.94
H -0.69 1.50 -3.22
C 1.41 -0.73 -0.17
N -2.63 -0.17 0.35
H -2.18 -0.16 -2.22
C 0.32 1.08 -1.38
C 0.52 -0.44 -1.37
H 2.68 -3.17 1.87
H -0.43 -0.96 -1.23
H 2.26 -2.69 -0.58

Fc1nnc(CC[C@@H]2C[C@H]3CCOC[C@@H]3S2)o1, C11H15FN2O2S

Vibrational wavenumbers, cm⁻¹: 21, 28, 39, 73, 101, 128, 158, 197, 241, 266, 282, 306, 321, 358, 372, 400, 438, 457, 527, 538, 600, 619, 645, 663, 686, 715, 747, 787, 824, 840, 893, 908, 946, 972, 986, 990, 1002, 1011, 1018, 1040, 1078, 1084, 1096, 1112, 1130, 1135, 1165, 1182, 1205, 1214, 1232, 1248, 1257, 1264, 1293, 1317, 1319, 1337, 1346, 1349, 1379, 1381, 1393, 1397, 1402, 1409, 1449, 1478, 1491, 1493, 1496, 1512, 1519, 1624, 1699, 2998, 3012, 3031, 3036, 3038, 3042, 3048, 3048, 3087, 3088, 3093, 3094, 3104, 3110, 3120
Zero-point energy: 163.8 kcal/mol
Entropy at 298.15 K (vibrations below 60 cm^-1 counted as 60): 515.8 J/(mol K)
Rotational constants (GHz): 1.450, 0.164, 0.157

32
Fc1nnc(CC[C@@H]2C[C@H]3CCOC[C@@H]3S2)o1 C11H15FN2O2S
N -0.64 -4.72 -2.37
N 0.01 -3.57 -1.85
H 1.85 3.37 -0.28
H -1.63 2.18 -0.01
O -0.72 -4.79 -0.15
C -0.09 -0.54 -0.70
C -0.06 -3.66 -0.56
H 1.28 -3.26 1.00
H 0.34 3.53 -1.18
S -1.37 -0.12 0.56
C 0.46 1.74 0.02
H -0.30 -2.54 1.20
H -0.84 4.40 0.64
C -0.93 1.64 0.62
C 0.48 -2.74 0.47
C -1.02 -5.35 -1.32
H -0.63 1.50 2.76
C 0.77 3.21 -0.23
O 0.07 3.28 2.11
C 1.00 -1.43 -0.12
H 1.53 -0.90 0.66
H -0.59 -1.06 -1.51
H 0.77 4.91 1.16
C 0.15 4.04 0.92
H -1.89 2.65 2.29
H -0.19 1.22 -1.95
F -1.67 -6.47 -1.27
H 1.17 1.36 0.77
C -0.91 2.25 2.03
H 1.71 -1.66 -0.92
C 0.46 0.81 -1.18
H 1.45 0.68 -1.61

Fc1nnc(CC[C@@H]2C[C@H]3CCOC[C@H]3S2)o1, C11H15FN2O2S

Vibrational wavenumbers, cm⁻¹: 38, 56, 58, 100, 109, 161, 177, 207, 248, 278, 297, 328, 360, 377, 399, 415, 462, 495, 520, 536, 592, 615, 635, 682, 697, 715, 755, 785, 820, 848, 876, 917, 936, 946, 961, 978, 984, 1003, 1004, 1042, 1061, 1071, 1087, 1094, 1138, 1147, 1151, 1192, 1195, 1209, 1238, 1248, 1274, 1282, 1286, 1316, 1322, 1348, 1351, 1356, 1379, 1381, 1394, 1405, 1406, 1426, 1449, 1482, 1482, 1486, 1494, 1504, 1515, 1626, 1695, 2984, 2989, 3032, 3036, 3040, 3056, 3069, 3078, 3080, 3083, 3087, 3098, 3110, 3115, 3119
Zero-point energy: 164.2 kcal/mol
Entropy at 298.15 K (vibrations below 60 cm^-1 counted as 60): 503.9 J/(mol K)
Rotational constants (GHz): 0.788, 0.286, 0.263

32
Fc1nnc(CC[C@@H]2C[C@H]3CCOC[C@H]3S2)o1 C11H15FN2O2S
H -0.13 2.54 -1.92
C 1.45 0.49 2.20
H -1.77 2.12 -1.44
C 1.18 0.36 -0.91
H -0.43 1.17 0.24
C -0.29 0.73 -0.74
H -1.57 1.71 -3.82
H 1.39 0.10 -1.96
N -1.02 0.60 2.59
H 2.19 -1.52 -0.56
C -0.82 1.71 -1.80
H 3.16 -0.15 1.11
C 2.16 -0.54 1.31
C -1.07 -0.59 -0.77
F -1.63 -2.23 4.36
H -1.95 -1.95 -2.20
H 2.28 -1.46 1.88
S -0.07 -1.78 0.16
H -0.34 -1.37 -2.65
H -0.13 0.71 -3.60
C 1.50 -0.86 -0.03
O -1.92 -0.09 -2.99
N -1.95 -0.24 3.23
H -2.03 -0.47 -0.26
H 1.28 1.43 1.67
C -1.23 -1.20 3.68
C -1.30 -1.08 -2.20
H 1.83 1.20 -0.66
C 0.13 0.04 2.72
H 2.09 0.71 3.05
O 0.08 -1.12 3.44
C -1.07 1.03 -3.13

Fc1nnc(OC(F)(F)F)s1, C3F4N2OS

Vibrational wavenumbers, cm⁻¹: 28, 75, 129, 173, 265, 347, 390, 408, 460, 527, 572, 585, 603, 628, 681, 719, 760, 829, 918, 1126, 1215, 1274, 1277, 1296, 1320, 1553, 1601
Zero-point energy: 28.2 kcal/mol
Entropy at 298.15 K (vibrations below 60 cm^-1 counted as 60): 398.7 J/(mol K)
Rotational constants (GHz): 2.788, 0.526, 0.480

11
Fc1nnc(OC(F)(F)F)s1 C3F4N2OS
O 1.30 -0.19 -0.23
C -1.63 1.89 0.27
C 1.37 -1.57 -0.23
F 2.64 -1.86 -0.46
C 0.10 0.39 -0.02
S 0.05 2.12 -0.05
F -2.42 2.93 0.39
F 1.02 -2.08 0.93
N -1.01 -0.21 0.20
F 0.63 -2.09 -1.18
N -2.05 0.68 0.37

Fc1nnc[nH]1, C2H2FN3

Vibrational wavenumbers, cm⁻¹: 318, 448, 483, 672, 697, 703, 833, 953, 1021, 1062, 1094, 1246, 1387, 1478, 1552, 1638, 3283, 3680
Zero-point energy: 32.2 kcal/mol
Entropy at 298.15 K (vibrations below 60 cm^-1 counted as 60): 289.7 J/(mol K)
Rotational constants (GHz): 9.917, 3.810, 2.752

8
Fc1nnc[nH]1 C2H2FN3
F -1.15 -1.90 0.50
H 1.27 -1.13 -0.25
N 0.55 -0.45 -0.11
N -0.57 1.43 0.02
C 0.59 0.91 -0.25
N -1.43 0.39 0.36
H 1.47 1.45 -0.55
C -0.73 -0.68 0.27